## Calculated enthalpies of isomers (isolated molecules, 298.15 K)

### C8H11BrOS (±0.02 eV)

{"isomer": "CS[C@H](Br)CCc1ccco1", "relative_enthalpy_ev": 0.000}
{"isomer": "COCC[C@H](Br)c1cccs1", "relative_enthalpy_ev": 0.053}

### C10H9NO (±0.01 eV)

{"isomer": "C/C(C#N)=C\\Oc1ccccc1", "relative_enthalpy_ev": 0.000}
{"isomer": "C/C(C#N)=C/Oc1ccccc1", "relative_enthalpy_ev": 0.055}

### C9H11N3Si (±0.02 eV)

{"isomer": "Nc1ccc(-c2cc([SiH3])[nH]n2)cc1", "relative_enthalpy_ev": 0.000}
{"isomer": "Nc1ccc(-c2cc([SiH3])n[nH]2)cc1", "relative_enthalpy_ev": 0.058}

### C3H6BN3O3 (±0.02 eV)

{"isomer": "COB(O)n1cnnc1O", "relative_enthalpy_ev": 0.000}
{"isomer": "OCc1nnc(B(O)O)[nH]1", "relative_enthalpy_ev": 0.172}
{"isomer": "COc1n[nH]c(B(O)O)n1", "relative_enthalpy_ev": 0.227}
{"isomer": "Cc1nonc1NB(O)O", "relative_enthalpy_ev": 0.818}
{"isomer": "CNc1nc(B(O)O)no1", "relative_enthalpy_ev": 0.861}

### C12H11NO4 (±0.03 eV)

{"isomer": "COC(=O)c1cccc2cc(OC(C)=O)[nH]c12", "relative_enthalpy_ev": 0.000}
{"isomer": "COCc1ccc(-c2ccc([N+](=O)[O-])cc2)o1", "relative_enthalpy_ev": 4.451}

### C12H18N4 (±0.011 eV)

{"isomer": "c1cc(/N=N/[C@H]2CCCC[C@@H]3CC[C@@H]32)n[nH]1", "relative_enthalpy_ev": 0.000}
{"isomer": "c1cc(/N=N/[C@H]2CCCC[C@H]3CC[C@@H]32)n[nH]1", "relative_enthalpy_ev": 0.036}
{"isomer": "c1cc(/N=N/[C@H]2CCCC[C@H]3CC[C@H]32)n[nH]1", "relative_enthalpy_ev": 0.099}